Proton affinities (computed, gas phase, 298.15 K, from a machine-learned potential, ±0.6 kcal/mol)

FC(F)(F)c1nc(CCc2cnccn2)ns1

ion formed: atom, proton affinity (kcal/mol)
- FC(F)(F)c1nc(CCc2cncc[nH+]2)ns1: N, 223.2
- FC(F)(F)c1nc(CCc2c[nH+]ccn2)ns1: N, 216.9

CS(=O)(=O)c1ccc2nc(S(C)(=O)=O)[nH]c2c1

- CS(=O)(=O)c1ccc2[nH+]c(S(C)(=O)=O)[nH]c2c1: N, 212.5
- CS(=O)(=O)c1nc2ccc(S(C)(=O)=[OH+])cc2[nH]1: O, 197.0
- CS(=O)(=O)c1ccc2nc(S(C)(=O)=[OH+])[nH]c2c1: O, 189.5